(ZnO)15 clusters by shape (from a machine-learned potential, ±0.4 kcal/mol), calculated:

shape	neighbours per atom	length × width × height (Å)	energy above the lowest of the shapes tried (kcal/mol)
stack of 5 rings of 6 atoms	3.6	7.9 × 4.2 × 3.7	0.0
stack of 3 rings of 10 atoms	3.3	6.4 × 6.1 × 4.2	15.6

Lowest (Å):
Zn (1.70, -0.01, -0.03); O (1.00, 1.74, -0.12); Zn (-0.86, 1.47, -0.03); O (-2.04, -0.01, -0.10); Zn (-0.87, -1.49, -0.02); O (1.00, -1.76, -0.10); O (2.07, -0.01, 1.90); Zn (1.01, 1.77, 1.89); O (-1.05, 1.80, 1.90); Zn (-2.06, -0.01, 1.90); O (-1.05, -1.81, 1.91); Zn (1.01, -1.78, 1.90); Zn (1.99, -0.00, 3.82); O (1.07, 1.87, 3.82); Zn (-1.00, 1.73, 3.82); O (-2.16, -0.00, 3.83); Zn (-1.01, -1.73, 3.83); O (1.07, -1.87, 3.83); O (2.08, 0.00, 5.74); Zn (1.02, 1.78, 5.75); O (-1.04, 1.81, 5.74); Zn (-2.05, 0.01, 5.76); O (-1.05, -1.80, 5.75); Zn (1.02, -1.77, 5.76); Zn (1.71, 0.01, 7.68); O (1.01, 1.76, 7.75); Zn (-0.85, 1.49, 7.67); O (-2.02, 0.01, 7.76); Zn (-0.86, -1.47, 7.68); O (1.01, -1.74, 7.76)